# Computed isomers of C9H17ClO (isolated molecules, 298.15 K, ±0.009 eV)

| isomer | ΔH relative to the lowest isomer listed (eV) |
| --- | --- |
| COC[C@H]1CC[C@@H](CCl)CC1 | 0.079 |
| COC[C@H]1CC[C@H](CCl)CC1 | 0.000 |